Computed geometry and vibrations (gas phase, Å, at the energy minimum)

O=[N+]([O-])N/C=C\O, C2H4N2O3

11
C2H4N2O3
H -2.2465 0.0779 1.2491
H 1.5401 -1.3132 0.2512
O 0.3765 0.8333 -1.5523
C -0.4253 -0.6901 0.5922
O -1.1095 1.6160 0.5701
N 0.8986 -0.5502 0.1064
H -0.7147 -1.6997 0.8357
C -1.2834 0.3109 0.8192
N 1.1785 0.0169 -1.1123
O 2.2356 -0.2985 -1.6238
H -0.4499 1.6967 -0.1354

Vibrational wavenumbers, cm⁻¹: 93, 134, 235, 276, 483, 554, 563, 607, 687, 735, 777, 874, 936, 984, 1048, 1181, 1278, 1334, 1414, 1447, 1454, 1654, 1726, 3207, 3229, 3617, 3663
Zero-point energy: 48.9 kcal/mol
Entropy at 298.15 K (vibrations below 60 cm^-1 counted as 60): 337.1 J/(mol K)
Rotational constants (GHz): 6.116, 1.988, 1.588

O=[N+]([O-])N/C=C/c1ccccc1, C8H8N2O2

20
C8H8N2O2
H -0.4247 -0.9604 1.7179
O 4.0844 -0.2003 1.2555
H 0.8787 0.8677 -1.3761
H -0.5913 1.7045 -3.1409
C -2.3965 0.9891 -2.2227
H -4.0017 0.1632 -1.0622
C -0.1867 0.7007 -1.2980
N 2.1702 -1.0668 1.9669
C -2.9342 0.3161 -1.1336
H 1.7343 -1.3242 2.8376
C 1.4491 -0.4966 0.9174
C -2.0998 -0.1640 -0.1308
C 0.1119 -0.5124 0.8883
C -1.0184 1.1789 -2.2987
H -3.0408 1.3652 -3.0041
N 3.4876 -0.7371 2.1697
H 2.0755 -0.0937 0.1391
C -0.7159 0.0170 -0.1965
O 3.9419 -1.0575 3.2565
H -2.5236 -0.6895 0.7151

Vibrational wavenumbers, cm⁻¹: 8, 55, 76, 81, 186, 243, 278, 295, 406, 440, 508, 514, 575, 627, 658, 700, 754, 758, 773, 838, 853, 860, 925, 966, 986, 1005, 1017, 1042, 1052, 1103, 1173, 1190, 1204, 1251, 1300, 1315, 1333, 1356, 1365, 1443, 1488, 1536, 1627, 1651, 1655, 1714, 3149, 3174, 3182, 3192, 3200, 3211, 3249, 3622
Zero-point energy: 96.0 kcal/mol
Entropy at 298.15 K (vibrations below 60 cm^-1 counted as 60): 431.0 J/(mol K)
Rotational constants (GHz): 3.506, 0.350, 0.319